**Computed reaction enthalpies from bond strengths (gas phase, 298.15 K, bond dissociation enthalpies in kcal/mol, ±0.5 kcal/mol)**

ClCC=CCC1CC1 + C (methane) -> CCCl (chloroethane) + C=CCC1CC1 (allylcyclopropane): ΔH 4.2 kcal/mol
  broken: C-C in ClCC=CCC1CC1 99.8, C-H in C (methane) 104.7
  formed: C-C in CCCl (chloroethane) 89.2, C-H in C=CCC1CC1 (allylcyclopropane) 111.1

COC(=O)C(N)C(=O)NCOC(C)=O + O (water) -> CC(=O)OCNC(=O)C(N)O + COC=O (methyl formate): ΔH 9.0 kcal/mol
  broken: C-C in COC(=O)C(N)C(=O)NCOC(C)=O 77.9, O-H in O (water) 118.6
  formed: C-O in CC(=O)OCNC(=O)C(N)O 88.1, C-H in COC=O (methyl formate) 99.4